Calculated bond dissociation enthalpies (isolated molecules, 298.15 K, machine-learned potential, ±2 kJ/mol)

COc1ccnc(CN)n1:

| bond | radicals formed | bond dissociation enthalpy (kJ/mol) |
| --- | --- | --- |
| C-N | [CH2]c1nccc(OC)n1 + [NH2] | 320.2 |
| C-H | COc1ccnc([CH]N)n1 + [H] | 320.6 |
| C-O | [CH3] + NCc1nccc([O])n1 | 333.2 |
| C-C | COc1ccn[c]n1 + [CH2]N | 396.8 |
| C-H | [CH2]Oc1ccnc(CN)n1 + [H] | 414.3 |
| N-H | COc1ccnc(C[NH])n1 + [H] | 418.0 |
| C-O | C[O] + NCc1n[c]ccn1 | 443.1 |
| C-H | COc1c[c]nc(CN)n1 + [H] | 450.6 |
| C-H | COc1[c]cnc(CN)n1 + [H] | 485.9 |

CC(=O)N1CC(S)CC1=O:

| bond | radicals formed | bond dissociation enthalpy (kJ/mol) |
| --- | --- | --- |
| C-S | CC(=O)N1C[CH]CC1=O + [SH] | 300.1 |
| S-H | CC(=O)N1CC([S])CC1=O + [H] | 367.9 |
| C-C | [CH3] + O=[C]N1CC(S)CC1=O | 382.0 |
| C-H | CC(=O)N1C[C](S)CC1=O + [H] | 386.0 |
| C-H | CC(=O)N1CC(S)[CH]C1=O + [H] | 392.1 |
| C-H | CC(=O)N1[CH]C(S)CC1=O + [H] | 392.4 |
| C-H | [CH2]C(=O)N1CC(S)CC1=O + [H] | 409.1 |
| C-N | C[C]=O + O=C1CC(S)C[N]1 | 416.9 |

N#Cc1ccc2cccc(C#N)c2c1:

| bond | radicals formed | bond dissociation enthalpy (kJ/mol) |
| --- | --- | --- |
| C-H | N#Cc1ccc2[c]ccc(C#N)c2c1 + [H] | 476.0 |
| C-H | N#Cc1ccc2c[c]cc(C#N)c2c1 + [H] | 476.2 |
| C-H | N#Cc1c[c]c2cccc(C#N)c2c1 + [H] | 477.2 |
| C-H | N#Cc1ccc2cc[c]c(C#N)c2c1 + [H] | 480.4 |
| C-H | N#Cc1[c]cc2cccc(C#N)c2c1 + [H] | 481.0 |
| C-H | N#Cc1[c]c2c(C#N)cccc2cc1 + [H] | 485.5 |
| C-C | [C]#N + N#Cc1cccc2cc[c]cc12 | 554.4 |
| C-C | N#Cc1ccc2ccc[c]c2c1 + [C]#N | 558.0 |

FC(F)(F)c1ccc(C(=CBr)C2CC2)cc1:

| bond | radicals formed | bond dissociation enthalpy (kJ/mol) |
| --- | --- | --- |
| C-Br | [CH]=C(c1ccc(C(F)(F)F)cc1)C1CC1 + [Br] | 335.2 |
| C-H | FC(F)(F)c1ccc(C(=CBr)[C]2CC2)cc1 + [H] | 394.4 |
| C-C | FC(F)(F)c1ccc([C]=CBr)cc1 + [CH]1CC1 | 424.1 |
| C-H | FC(F)(F)c1ccc(C(=[C]Br)C2CC2)cc1 + [H] | 453.4 |
| C-H | FC(F)(F)c1ccc(C(=CBr)C2[CH]C2)cc1 + [H] | 453.8 |
| C-C | FC(F)(F)c1cc[c]cc1 + BrC=[C]C1CC1 | 456.8 |
| C-C | F[C](F)F + BrC=C(c1cc[c]cc1)C1CC1 | 463.6 |
| C-H | FC(F)(F)c1c[c]c(C(=CBr)C2CC2)cc1 + [H] | 472.4 |
| C-H | FC(F)(F)c1[c]cc(C(=CBr)C2CC2)cc1 + [H] | 477.7 |
| C-F | [F] + F[C](F)c1ccc(C(=CBr)C2CC2)cc1 | 494.4 |

OB(O)c1ccnc2cccnc12:

| bond | radicals formed | bond dissociation enthalpy (kJ/mol) |
| --- | --- | --- |
| C-H | OB(O)c1c[c]nc2cccnc12 + [H] | 446.2 |
| C-H | OB(O)c1ccnc2cc[c]nc12 + [H] | 450.2 |
| C-H | OB(O)c1[c]cnc2cccnc12 + [H] | 474.4 |
| C-H | OB(O)c1ccnc2c[c]cnc12 + [H] | 475.8 |
| C-H | OB(O)c1ccnc2[c]ccnc12 + [H] | 478.6 |
| O-H | [O]B(O)c1ccnc2cccnc12 + [H] | 493.5 |
| C-B | O[B]O + [c]1ccnc2cccnc12 | 524.8 |
| B-O | [OH] + O[B]c1ccnc2cccnc12 | 632.4 |

O=Cc1cc2cccc(-c3ccccc3)c2[nH]1:

| bond | radicals formed | bond dissociation enthalpy (kJ/mol) |
| --- | --- | --- |
| C-H | O=[C]c1cc2cccc(-c3ccccc3)c2[nH]1 + [H] | 386.9 |
| N-H | O=CC1=Cc2cccc(-c3ccccc3)c2[N]1 + [H] | 400.4 |
| C-C | [CH]=O + [c]1cc2cccc(-c3ccccc3)c2[nH]1 | 455.1 |
| C-H | O=Cc1cc2cccc(-c3[c]cccc3)c2[nH]1 + [H] | 467.8 |
| C-H | O=Cc1cc2cccc(-c3c[c]ccc3)c2[nH]1 + [H] | 471.1 |
| C-H | O=Cc1cc2cccc(-c3cc[c]cc3)c2[nH]1 + [H] | 473.0 |
| C-H | O=Cc1cc2cc[c]c(-c3ccccc3)c2[nH]1 + [H] | 473.5 |
| C-H | O=Cc1cc2c[c]cc(-c3ccccc3)c2[nH]1 + [H] | 473.6 |
| C-H | O=Cc1cc2[c]ccc(-c3ccccc3)c2[nH]1 + [H] | 475.3 |
| C-C | O=Cc1cc2ccc[c]c2[nH]1 + [c]1ccccc1 | 501.9 |
| C-H | O=Cc1[c]c2cccc(-c3ccccc3)c2[nH]1 + [H] | 502.5 |

COC(=O)Cc1cc(Br)nc(N(C)C2CCCCC2)c1B(O)O:

| bond | radicals formed | bond dissociation enthalpy (kJ/mol) |
| --- | --- | --- |
| C-N | C[N]c1nc(Br)cc(CC(=O)OC)c1B(O)O + [CH]1CCCCC1 | 294.7 |
| C-N | COC(=O)Cc1cc(Br)nc([N]C2CCCCC2)c1B(O)O + [CH3] | 297.2 |
| C-Br | COC(=O)Cc1c[c]nc(N(C)C2CCCCC2)c1B(O)O + [Br] | 326.3 |
| C-C | CO[C]=O + [CH2]c1cc(Br)nc(N(C)C2CCCCC2)c1B(O)O | 352.9 |
| C-O | [CH3] + CN(c1nc(Br)cc(CC([O])=O)c1B(O)O)C1CCCCC1 | 371.6 |
| C-H | COC(=O)Cc1cc(Br)nc(N(C)[C]2CCCCC2)c1B(O)O + [H] | 380.9 |
| C-H | [CH2]N(c1nc(Br)cc(CC(=O)OC)c1B(O)O)C1CCCCC1 + [H] | 390.2 |
| C-H | COC(=O)[CH]c1cc(Br)nc(N(C)C2CCCCC2)c1B(O)O + [H] | 391.8 |
| C-N | COC(=O)Cc1cc(Br)n[c]c1B(O)O + C[N]C1CCCCC1 | 403.5 |
| C-H | COC(=O)Cc1cc(Br)nc(N(C)C2C[CH]CCC2)c1B(O)O + [H] | 414.7 |
| C-H | COC(=O)Cc1cc(Br)nc(N(C)C2CC[CH]CC2)c1B(O)O + [H] | 414.9 |
| C-H | COC(=O)Cc1cc(Br)nc(N(C)C2[CH]CCCC2)c1B(O)O + [H] | 416.0 |
| C-C | [CH2]C(=O)OC + CN(c1nc(Br)c[c]c1B(O)O)C1CCCCC1 | 416.4 |
| C-H | [CH2]OC(=O)Cc1cc(Br)nc(N(C)C2CCCCC2)c1B(O)O + [H] | 419.7 |
| C-O | C[O] + CN(c1nc(Br)cc(C[C]=O)c1B(O)O)C1CCCCC1 | 424.3 |
| O-H | COC(=O)Cc1cc(Br)nc(N(C)C2CCCCC2)c1B([O])O + [H] | 456.7 |
| C-H | COC(=O)Cc1[c]c(Br)nc(N(C)C2CCCCC2)c1B(O)O + [H] | 481.7 |
| C-B | COC(=O)Cc1[c]c(N(C)C2CCCCC2)nc(Br)c1 + O[B]O | 498.1 |
| B-O | COC(=O)Cc1cc(Br)nc(N(C)C2CCCCC2)c1[B]O + [OH] | 614.9 |

O=C1C=CCC(CCO)C1:

| bond | radicals formed | bond dissociation enthalpy (kJ/mol) |
| --- | --- | --- |
| C-H | O=C1C=C[CH]C(CCO)C1 + [H] | 350.0 |
| C-C | [CH2]C1CC=CC(=O)C1 + [CH2]O | 362.0 |
| C-C | O=C1C=CC[CH]C1 + [CH2]CO | 369.2 |
| C-H | O=C1[CH]C(CCO)CC=C1 + [H] | 388.6 |
| C-O | [CH2]CC1CC=CC(=O)C1 + [OH] | 392.3 |
| C-H | O=C1C=CCC(C[CH]O)C1 + [H] | 395.6 |
| C-H | O=C1C=CC[C](CCO)C1 + [H] | 401.8 |
| C-H | O=C1C=CCC([CH]CO)C1 + [H] | 417.4 |
| O-H | [O]CCC1CC=CC(=O)C1 + [H] | 439.6 |
| C-H | O=C1C=[C]CC(CCO)C1 + [H] | 452.5 |
| C-H | O=C1[C]=CCC(CCO)C1 + [H] | 472.9 |